Bond strengths of CC(=O)CN(C)C(=O)CC(F)(F)F, calculated (isolated molecules, 298.15 K, ±2 kJ/mol)

bond	radicals formed	bond dissociation enthalpy (kJ/mol)
C-C	acetyl radical, C[C]=O + [CH2]N(C)C(=O)CC(F)(F)F	320.7
C-N	[CH2]C(C)=O + C[N]C(=O)CC(F)(F)F	352.7
C-C	methyl radical, [CH3] + CN(C[C]=O)C(=O)CC(F)(F)F	359.5
C-C	CC(=O)CN(C)[C]=O + [CH2]C(F)(F)F	361.6
C-H	CC(=O)[CH]N(C)C(=O)CC(F)(F)F + hydrogen atom, [H]	364.5
C-N	CC(=O)C[N]C(=O)CC(F)(F)F + methyl radical, [CH3]	379.0
C-N	C[N]CC(C)=O + O=[C]CC(F)(F)F	386.5
C-H	[CH2]N(CC(C)=O)C(=O)CC(F)(F)F + hydrogen atom, [H]	393.3
C-C	[CH2]C(=O)N(C)CC(C)=O + F[C](F)F	395.7
C-H	[CH2]C(=O)CN(C)C(=O)CC(F)(F)F + hydrogen atom, [H]	405.9
C-H	CC(=O)CN(C)C(=O)[CH]C(F)(F)F + hydrogen atom, [H]	420.7
C-F	CC(=O)CN(C)C(=O)C[C](F)F + fluorine atom, [F]	529.8